Calculated electron affinities of radicals (gas phase, 298.15 K, ±1.8 kJ/mol)

| radical | anion | electron affinity (kJ/mol) |
| --- | --- | --- |
| [CH2]S(=O)(=O)OC=C | C=COS([CH2-])(=O)=O | 258.7 |